Bonds broken and formed, computed (isolated molecules, 298.15 K, bond dissociation enthalpies in kcal/mol, ±0.5 kcal/mol)

CC(=O)CC(C)CCl + hydrogen peroxide (OO) → acetic acid (CC(=O)O) + CC(CO)CCl: ΔH -69.3 kcal/mol
  broken: C-C in CC(=O)CC(C)CCl 84.9, O-O in hydrogen peroxide (OO) 50.1
  formed: C-O in acetic acid (CC(=O)O) 109.3, C-O in CC(CO)CCl 95.0